**Calculated reaction enthalpies from bond strengths (gas phase, 298.15 K, bond dissociation enthalpies in kcal/mol, from a machine-learned potential, ±0.5 kcal/mol)**

CC#CC1=CC1SC + hydrogen bromide (Br) -> CSC1C=C1Br + propyne (C#CC)
Broken: C-C in CC#CC1=CC1SC 135.3, Br-H in hydrogen bromide (Br) 87.2
Formed: C-Br in CSC1C=C1Br 74.7, C-H in propyne (C#CC) 133.4
ΔH = 222.5 - 208.1 = 14.4 kcal/mol

N#CC1CCC(C=O)C1 + hydrogen sulfide (S) -> N#CC1CCC(S)C1 + formaldehyde (C=O)
Broken: C-C in N#CC1CCC(C=O)C1 80.4, S-H in hydrogen sulfide (S) 90.9
Formed: C-S in N#CC1CCC(S)C1 71.5, C-H in formaldehyde (C=O) 88.1
ΔH = 171.3 - 159.6 = 11.7 kcal/mol

COC1CCN(C#N)C1 + hydrogen sulfide (S) -> COC1CCN(S)C1 + hydrogen cyanide (C#N)
Broken: N-C in COC1CCN(C#N)C1 109.3, S-H in hydrogen sulfide (S) 90.9
Formed: N-S in COC1CCN(S)C1 60.6, C-H in hydrogen cyanide (C#N) 126.3
ΔH = 200.2 - 186.9 = 13.3 kcal/mol

CC(C)CCC(C)(C)C + methane (C) -> neopentane (CC(C)(C)C) + CCC(C)C
Broken: C-C in CC(C)CCC(C)(C)C 85.5, C-H in methane (C) 104.7
Formed: C-C in neopentane (CC(C)(C)C) 87.6, C-H in CCC(C)C 101.2
ΔH = 190.2 - 188.8 = 1.4 kcal/mol